Computed positions (Å), relaxed positions (Å), forces (eV/Å, ±0.009) and work on the way back, half of force times distance (eV), a distorted molecule. Atoms in the order of the SMILES, hydrogens last

C=CCCC(=N)OCCOC

atom x y z x0 y0 z0 Fx Fy Fz work
C1 -3.793 -2.527 0.235 -3.793 -2.527 0.235 -0.028 -0.039 -0.005 0.000
C2 -2.922 -1.627 0.685 -2.922 -1.627 0.685 0.016 0.016 0.022 0.000
C3 -1.802 -1.050 -0.120 -1.802 -1.050 -0.120 -0.003 0.021 0.007 0.000
C4 -1.954 0.467 -0.290 -1.954 0.467 -0.290 0.011 0.001 0.011 0.000
C5 -0.769 1.061 -0.995 -0.769 1.061 -0.995 0.023 -0.002 -0.012 0.000
N6 -0.704 1.544 -2.169 -0.704 1.544 -2.169 -0.019 -0.015 -0.004 0.000
O7 0.321 1.001 -0.209 0.321 1.001 -0.209 -0.049 -0.020 -0.052 0.000
C8 1.541 1.444 -0.799 1.541 1.444 -0.799 -0.170 0.160 0.363 0.000
C9 2.624 1.263 0.225 2.624 1.263 0.225 -0.839 0.941 2.814 0.000
O10 2.856 -0.112 0.413 2.856 -0.112 0.413 -0.194 0.660 0.145 0.000
C11 3.813 -0.341 1.418 3.813 -0.341 1.418 0.102 -0.069 0.051 0.000
H12 -3.730 -2.913 -0.775 -3.730 -2.913 -0.775 0.003 0.008 0.001 0.000
H13 -4.585 -2.909 0.863 -4.585 -2.909 0.863 0.005 0.010 -0.012 0.000
H14 -3.017 -1.264 1.704 -3.017 -1.264 1.704 0.001 0.001 -0.006 0.000
H15 -0.848 -1.245 0.373 -0.848 -1.245 0.373 0.002 0.000 0.006 0.000
H16 -1.767 -1.525 -1.102 -1.767 -1.525 -1.102 0.000 -0.012 -0.007 0.000
H17 -2.860 0.691 -0.851 -2.860 0.691 -0.851 0.000 0.007 -0.004 0.000
H18 -2.040 0.934 0.694 -2.040 0.934 0.694 -0.001 -0.006 -0.012 0.000
H19 -1.619 1.502 -2.606 -1.619 1.502 -2.606 0.018 0.008 0.008 0.000
H20 1.746 0.859 -1.694 1.746 0.859 -1.694 0.056 -0.038 0.004 0.000
H21 1.450 2.492 -1.088 1.450 2.492 -1.088 0.021 -0.025 0.015 0.000
H22 3.537 1.760 -0.128 3.537 1.760 -0.128 -0.073 0.099 0.330 0.000
H23 2.235 1.872 1.453 2.325 1.732 1.169 1.154 -1.731 -3.603 0.685
H24 3.481 0.065 2.379 3.481 0.065 2.379 -0.040 0.021 -0.040 0.000
H25 3.939 -1.416 1.508 3.939 -1.416 1.508 0.002 -0.003 -0.024 0.000
H26 4.774 0.114 1.162 4.774 0.114 1.162 0.002 0.008 0.000 0.000

Sum of the work: 0.685 eV. Energy above the relaxed shape: 0.934 eV